Calculated forces (±0.2 kcal/mol/Å), one bond to hydrogen stretched or pressed. Atoms in the order of the SMILES, hydrogens last

molecule	bond	relaxed length (Å)	length (Å)	force on H, away from its neighbour (kcal/mol/Å)	energy above the relaxed shape (kcal/mol)
CC(=O)NCCc1ccc(C(F)(F)F)cc1	C1–H17	1.089	0.958	148.4	8.5
CC#Cc1ccc(C(C)C)[nH]1	C8–H17	1.092	0.961	144.6	8.3
CCCC(=N)OCC(C)C	C1–H13	1.091	1.004	84.6	3.4
CC(C)C[C@H](F)P(C)C	C5–H19	1.092	1.312	-87.6	11.8